Dissociation curves, computed (isolated molecules, molecules kept rigid in the shapes that they have in contact, zero with the same shapes far apart, ±0.4 kJ/mol):

C=C(C)O and OC=O, O···H:

distance (Å): interaction energy (kJ/mol)
1.43: -6.9
1.63: -28.3
1.83: -32.8
2.03: -30.5
2.23: -26.0
2.53: -19.2
2.83: -13.8
3.33: -8.0
3.83: -4.8
4.83: -2.0
5.83: -0.9
7.83: -0.3

methylamine, CN and benzonitrile, N#Cc1ccccc1, N···C:

2.92: -14.5
3.12: -21.5
3.32: -23.2
3.52: -22.2
3.72: -20.0
4.02: -16.1
4.32: -12.5
4.82: -8.1
5.32: -5.3
6.32: -2.5
7.32: -1.4
9.32: -0.5

CSSCS and aniline, Nc1ccccc1, S···N:

3.15: -16.2
3.35: -27.9
3.55: -30.7
3.75: -29.2
3.95: -25.9
4.25: -20.4
4.55: -15.5
5.05: -9.6
5.55: -6.0
6.55: -2.4
7.55: -1.1
9.55: -0.3